Proton affinities (computed, isolated molecules, 298.15 K, machine-learned potential, ±2 kJ/mol)

**O=C(O)CC(=O)NCS**

ion formed,atom,proton affinity (kJ/mol)
O=C(O)CC(=[OH+])NCS,O,886

**CC(C)CC(=O)c1cccc(C(N)=O)c1**

ion formed,atom,proton affinity (kJ/mol)
CC(C)CC(=O)c1cccc(C(N)=[OH+])c1,O,887
CC(C)CC(=[OH+])c1cccc(C(N)=O)c1,O,869

**COc1ccc(C=CBr)cc1**

ion formed,atom,proton affinity (kJ/mol)
C[OH+]c1ccc(C=CBr)cc1,O,779

**O=C(O)C(CC(F)F)c1ccc([N+](=O)[O-])cc1**

ion formed,atom,proton affinity (kJ/mol)
O=[N+]([O-])c1ccc(C(CC(F)F)C(O)=[OH+])cc1,O,795